Heats of reaction, calculated (isolated molecules, 298.15 K, from a machine-learned potential, ±3 kJ/mol):

reaction: type, heat of reaction (kJ/mol)
CC(C)C(=O)C=CC(O)CCl + hydrogen bromide (Br) = CC(C)C(=O)CC(Br)C(O)CCl: addition of hydrogen bromide to the C=C bond, -70.8
CC(C)C(=O)C=CC(O)CCl = CC(C)C(=O)C=CC(=O)CCl + hydrogen ([H][H]): loss of hydrogen from the alcohol, 78.1